Calculated conformers of CS(=O)(=O)C/C=C/c1ccncc1 (gas phase, atoms numbered as in the SMILES, hydrogens last, machine-learned potential, ±0.1 kcal/mol)

| conformer | shape | relative energy (kcal/mol) |
| --- | --- | --- |
| 1 | C1-S2-C5-C6 -67°; S2-C5-C6-C7 117°; C6-C7-C8-C9 12° | 0.00 |
| 2 | C1-S2-C5-C6 -56°; S2-C5-C6-C7 -83°; C6-C7-C8-C9 -179° | 1.38 |
| 3 | C1-S2-C5-C6 -174°; S2-C5-C6-C7 -109°; C6-C7-C8-C9 166° | 1.39 |
| 4 | C1-S2-C5-C6 -58°; S2-C5-C6-C7 -85°; C6-C7-C8-C9 177° | 1.43 |
| 5 | C1-S2-C5-C6 174°; S2-C5-C6-C7 103°; C6-C7-C8-C9 167° | 1.51 |